**Effects of one substituent, calculated (isolated molecules, 298.15 K, ±2 kJ/mol)**

Bond dissociation enthalpy

{"substituent": "tert-butyl", "molecule": "CC(C)(C)CC(C#N)CC=O", "product": "CC(C)(C)C[CH]C#N + [CH2]C=O", "bond_dissociation_enthalpy_kj_per_mol": 305}
{"substituent": "H", "molecule": "CC(C#N)CC=O", "product": "C[CH]C#N + [CH2]C=O", "bond_dissociation_enthalpy_kj_per_mol": 310}
{"substituent": "methoxycarbonyl", "molecule": "COC(=O)CC(C#N)CC=O", "product": "COC(=O)C[CH]C#N + [CH2]C=O", "bond_dissociation_enthalpy_kj_per_mol": 310}
{"substituent": "chloro", "molecule": "N#CC(CCl)CC=O", "product": "N#C[CH]CCl + [CH2]C=O", "bond_dissociation_enthalpy_kj_per_mol": 317}
{"substituent": "phenyl", "molecule": "N#CC(CC=O)Cc1ccccc1", "product": "N#C[CH]Cc1ccccc1 + [CH2]C=O", "bond_dissociation_enthalpy_kj_per_mol": 317}
{"substituent": "4-methylphenyl", "molecule": "Cc1ccc(CC(C#N)CC=O)cc1", "product": "Cc1ccc(C[CH]C#N)cc1 + [CH2]C=O", "bond_dissociation_enthalpy_kj_per_mol": 317}
{"substituent": "acetamido", "molecule": "CC(=O)NCC(C#N)CC=O", "product": "CC(=O)NC[CH]C#N + [CH2]C=O", "bond_dissociation_enthalpy_kj_per_mol": 327}

Deprotonation enthalpy

{"substituent": "nitro", "molecule": "NC(=O)CC(=O)OC[N+](=O)[O-]", "product": "NC(=O)CC(=O)O[CH-][N+](=O)[O-]", "deprotonation_enthalpy_kj_per_mol": 1416}
{"substituent": "formyl", "molecule": "NC(=O)CC(=O)OCC=O", "product": "NC(=O)CC(=O)O[CH-]C=O", "deprotonation_enthalpy_kj_per_mol": 1429}
{"substituent": "acetyl", "molecule": "CC(=O)COC(=O)CC(N)=O", "product": "CC(=O)[CH-]OC(=O)CC(N)=O", "deprotonation_enthalpy_kj_per_mol": 1444}
{"substituent": "methylsulfonyl", "molecule": "CS(=O)(=O)COC(=O)CC(N)=O", "product": "CS(=O)(=O)[CH-]OC(=O)CC(N)=O", "deprotonation_enthalpy_kj_per_mol": 1475}
{"substituent": "methoxycarbonyl", "molecule": "COC(=O)COC(=O)CC(N)=O", "product": "COC(=O)[CH-]OC(=O)CC(N)=O", "deprotonation_enthalpy_kj_per_mol": 1482}
{"substituent": "carboxy", "molecule": "NC(=O)CC(=O)OCC(=O)O", "product": "NC(=O)CC(=O)O[CH-]C(=O)O", "deprotonation_enthalpy_kj_per_mol": 1490}
{"substituent": "cyano", "molecule": "N#CCOC(=O)CC(N)=O", "product": "N#C[CH-]OC(=O)CC(N)=O", "deprotonation_enthalpy_kj_per_mol": 1490}
{"substituent": "carbamoyl", "molecule": "NC(=O)COC(=O)CC(N)=O", "product": "NC(=O)[CH-]OC(=O)CC(N)=O", "deprotonation_enthalpy_kj_per_mol": 1491}